Calculated enthalpies of isomers (gas phase, 298.15 K)

C14H23N5O3 (±1.3 kJ/mol)

isomer                                       relative enthalpy (kJ/mol)
CN[C@@H](c1cnccc1NN)N(C[C@H]1CCOC1)C(=O)OC   0
CN[C@@H](c1cnccc1NN)N(C[C@@H]1CCOC1)C(=O)OC  8

C8H18NOP (±2 kJ/mol)

isomer                  relative enthalpy (kJ/mol)
CN(/C=C/CCO)CP(C)C      0
CP(C)/C(CC(C)(C)C)=N/O  18
COCCN(C)/C=C/P(C)C      23

C10H16N2O2 (±3 kJ/mol)

isomer                                      relative enthalpy (kJ/mol)
C[C@@]1(C#N)C[C@@](C)(N)[C@@](C)(C(=O)O)C1  0
CC(C)C[C@@H](N)c1cc(C(=O)O)c[nH]1           1
CC(C)[C@@H](N)C(=O)NCc1ccco1                86
CCOc1ccnc([C@@H](C)OCC)n1                   110
CC(C)CO[C@@H](CO)c1cnccn1                   151
CNNc1ccc([C@@H](CO)OC)cc1                   242

C7H13Br (±1.5 kJ/mol)

isomer                 relative enthalpy (kJ/mol)
C[C@H]1CC[C@H](Br)CC1  0
C[C@@H]1CCCC[C@H]1Br   1
CC(C)(C)/C=C/CBr       80
C[C@@H](Br)CCC1CC1     115
C[C@@H](CBr)CC1CC1     118

C11H17NO4 (±1.1 kJ/mol)

isomer                                        relative enthalpy (kJ/mol)
CC[C@@H]1CC[C@@H](C=O)[C@H]1/C(=N\O)C(=O)OC   0
CC[C@@H]1CC[C@H](C=O)[C@H]1/C(=N/O)C(=O)OC    0
CC[C@@H]1CC[C@H](C=O)[C@@H]1/C(=N/O)C(=O)OC   4
CC[C@@H]1CC[C@@H](C=O)[C@@H]1/C(=N/O)C(=O)OC  9

C7H17NSi (±0.8 kJ/mol)

isomer                       relative enthalpy (kJ/mol)
CC[C@@H]1C[N@@]1[Si](C)(C)C  0
CC[C@@H]1C[N@]1[Si](C)(C)C   0